Bonds broken and formed (calculated, isolated molecules, 298.15 K, bond dissociation enthalpies in kJ/mol, from a machine-learned potential, ±2 kJ/mol)

Sc1ccc(Br)[nH]1 + hydrogen bromide (Br) → Brc1ccc(Br)[nH]1 + hydrogen sulfide (S); broken C-S in Sc1ccc(Br)[nH]1 400.4, Br-H in hydrogen bromide (Br) 364.7; formed C-Br in Brc1ccc(Br)[nH]1 362.5, S-H in hydrogen sulfide (S) 380.5; ΔH 765.1 - 743.0 = 22.1 kJ/mol

c1c[nH]c(C2CC2)c1 + chlorine (ClCl) → hydrogen chloride (Cl) + ClC1(c2ccc[nH]2)CC1; broken H-C in c1c[nH]c(C2CC2)c1 401.3, Cl-Cl in chlorine (ClCl) 242.0; formed H-Cl in hydrogen chloride (Cl) 431.1, C-Cl in ClC1(c2ccc[nH]2)CC1 335.7; ΔH 643.3 - 766.8 = -123.5 kJ/mol

pyrrole (c1cc[nH]c1) + hydrogen chloride (Cl) → Clc1cc[nH]c1 + hydrogen ([H][H]); broken C-H in pyrrole (c1cc[nH]c1) 499.3, Cl-H in hydrogen chloride (Cl) 431.1; formed C-Cl in Clc1cc[nH]c1 423.9, H-H in hydrogen ([H][H]) 435.4; ΔH 930.4 - 859.3 = 71.1 kJ/mol

Cc1ccc(CF)cc1 + hydrogen sulfide (S) → methanethiol (CS) + fluoromethylbenzene (FCc1ccccc1); broken C-C in Cc1ccc(CF)cc1 431.6, S-H in hydrogen sulfide (S) 380.5; formed C-S in methanethiol (CS) 311.1, C-H in fluoromethylbenzene (FCc1ccccc1) 471.5; ΔH 812.1 - 782.6 = 29.5 kJ/mol

NCc1ccc(F)cc1 + hydrogen fluoride (F) → NCF + fluorobenzene (Fc1ccccc1); broken C-C in NCc1ccc(F)cc1 401.6, F-H in hydrogen fluoride (F) 570.3; formed C-F in NCF 475.2, C-H in fluorobenzene (Fc1ccccc1) 475.6; ΔH 971.9 - 950.8 = 21.1 kJ/mol